# Bonds broken and formed, calculated (gas phase, 298.15 K, bond dissociation enthalpies in kJ/mol, ±2 kJ/mol)

FN1CCC(Cl)CC1 + hydrogen fluoride (F) → fluorine (FF) + ClC1CCNCC1: ΔH 310.6 kJ/mol
  broken: F-N in FN1CCC(Cl)CC1 300.8, F-H in hydrogen fluoride (F) 570.3
  formed: F-F in fluorine (FF) 160.4, N-H in ClC1CCNCC1 400.1